Calculated conformers of CC(=O)Nc1cc(NC(C)=O)nnn1 (gas phase, atoms numbered as in the SMILES, hydrogens last, ±0.4 kJ/mol)

conformer	shape	energy above the lowest (kJ/mol)
1	C1-C2-N4-C5 178°; C2-N4-C5-C6 -3°; C6-C7-N8-C9 -2°; C7-N8-C9-C10 178°	0.0
2	C1-C2-N4-C5 1°; C2-N4-C5-C6 179°; C6-C7-N8-C9 0°; C7-N8-C9-C10 178°	11.8
3	C1-C2-N4-C5 -1°; C2-N4-C5-C6 0°; C6-C7-N8-C9 0°; C7-N8-C9-C10 178°	12.4